# Calculated bonds broken and formed (gas phase, 298.15 K, bond dissociation enthalpies in kJ/mol, from a machine-learned potential, ±3 kJ/mol)

COC(=O)c1ccncc1S(C)(=O)=O + chloromethane, CCl → methyl acetate, COC(C)=O + CS(=O)(=O)c1cnccc1Cl: ΔH -4.4 kJ/mol
  broken: C-C in COC(=O)c1ccncc1S(C)(=O)=O 435.7, C-Cl in chloromethane, CCl 349.7
  formed: C-C in methyl acetate, COC(C)=O 395.3, C-Cl in CS(=O)(=O)c1cnccc1Cl 394.5